**Calculated conformers (isolated molecules, atoms numbered as in the SMILES, hydrogens last, machine-learned potential, ±0.4 kJ/mol)**

C[Si](C)(C)/C=C/COO:

| conformer | shape | ΔE (kJ/mol) |
| --- | --- | --- |
| 1 | C1-Si2-C5-C6 122°; C5-C6-C7-O8 121°; C6-C7-O8-O9 72°; C7-O8-O9-H23 -122° | 0.00 |
| 2 | C1-Si2-C5-C6 63°; C5-C6-C7-O8 117°; C6-C7-O8-O9 -72°; C7-O8-O9-H23 90° | 0.77 |
| 3 | C1-Si2-C5-C6 -178°; C5-C6-C7-O8 -15°; C6-C7-O8-O9 -75°; C7-O8-O9-H23 84° | 2.11 |
| 4 | C1-Si2-C5-C6 62°; C5-C6-C7-O8 123°; C6-C7-O8-O9 171°; C7-O8-O9-H23 117° | 3.92 |
| 5 | C1-Si2-C5-C6 53°; C5-C6-C7-O8 -120°; C6-C7-O8-O9 -176°; C7-O8-O9-H23 117° | 4.75 |

C[Si](C)(C)/C=C\COO:

| conformer | shape | ΔE (kJ/mol) |
| --- | --- | --- |
| 1 | C1-Si2-C5-C6 176°; C5-C6-C7-O8 124°; C6-C7-O8-O9 -73°; C7-O8-O9-H23 90° | 0.00 |
| 2 | C1-Si2-C5-C6 153°; C5-C6-C7-O8 51°; C6-C7-O8-O9 -172°; C7-O8-O9-H23 -116° | 2.81 |
| 3 | C1-Si2-C5-C6 60°; C5-C6-C7-O8 132°; C6-C7-O8-O9 -67°; C7-O8-O9-H23 -124° | 3.22 |
| 4 | C1-Si2-C5-C6 -178°; C5-C6-C7-O8 123°; C6-C7-O8-O9 172°; C7-O8-O9-H23 121° | 3.41 |
| 5 | C1-Si2-C5-C6 56°; C5-C6-C7-O8 -111°; C6-C7-O8-O9 -177°; C7-O8-O9-H23 117° | 3.58 |

N#CC/C=C/COO:

| conformer | shape | ΔE (kJ/mol) |
| --- | --- | --- |
| 1 | C2-C3-C4-C5 4°; C4-C5-C6-O7 120°; C5-C6-O7-O8 -71°; C6-O7-O8-H15 104° | 0.00 |
| 2 | C2-C3-C4-C5 1°; C4-C5-C6-O7 0°; C5-C6-O7-O8 -72°; C6-O7-O8-H15 -119° | 0.46 |
| 3 | C2-C3-C4-C5 3°; C4-C5-C6-O7 118°; C5-C6-O7-O8 72°; C6-O7-O8-H15 -115° | 3.14 |
| 4 | C2-C3-C4-C5 -1°; C4-C5-C6-O7 117°; C5-C6-O7-O8 177°; C6-O7-O8-H15 -121° | 3.73 |
| 5 | C2-C3-C4-C5 -120°; C4-C5-C6-O7 120°; C5-C6-O7-O8 -72°; C6-O7-O8-H15 104° | 4.07 |